Enthalpies of homolysis, computed (gas phase, 298.15 K, from a machine-learned potential, ±0.6 kcal/mol)

CC(=O)c1cccc(C(=O)NCF)c1

bond,radicals formed,enthalpy of homolysis (kcal/mol)
C-C,[CH3] + O=[C]c1cccc(C(=O)NCF)c1,85.8
C-C,C[C]=O + O=C(NCF)c1c[c]ccc1,98.2
C-C,CC(=O)c1c[c]ccc1 + O=[C]NCF,101.7
C-N,CC(=O)c1cccc([C]=O)c1 + [NH]CF,95.4
C-N,CC(=O)c1cccc(C([NH])=O)c1 + [CH2]F,99.4
C-F,[CH2]NC(=O)c1cccc(C(C)=O)c1 + [F],108.2
C-H,[CH2]C(=O)c1cccc(C(=O)NCF)c1 + [H],96.6
C-H,CC(=O)c1[c]ccc(C(=O)NCF)c1 + [H],112.2
C-H,CC(=O)c1c[c]cc(C(=O)NCF)c1 + [H],113.2
C-H,CC(=O)c1cc[c]c(C(=O)NCF)c1 + [H],111.0
N-H,CC(=O)c1cccc(C(=O)[N]CF)c1 + [H],108.2
C-H,CC(=O)c1cccc(C(=O)N[CH]F)c1 + [H],98.5
C-H,CC(=O)c1[c]c(C(=O)NCF)ccc1 + [H],112.5

CC(=O)c1cccc(C(=O)NCN(C)C)c1

bond,radicals formed,enthalpy of homolysis (kcal/mol)
C-C,[CH3] + CN(C)CNC(=O)c1cccc([C]=O)c1,85.2
C-C,C[C]=O + CN(C)CNC(=O)c1c[c]ccc1,98.0
C-C,CC(=O)c1c[c]ccc1 + CN(C)CN[C]=O,100.7
C-N,CC(=O)c1cccc([C]=O)c1 + CN(C)C[NH],97.2
C-N,CC(=O)c1cccc(C([NH])=O)c1 + [CH2]N(C)C,89.1
C-N,[CH2]NC(=O)c1cccc(C(C)=O)c1 + C[N]C,75.1
C-N,C[N]CNC(=O)c1cccc(C(C)=O)c1 + [CH3],79.4
C-H,[CH2]C(=O)c1cccc(C(=O)NCN(C)C)c1 + [H],96.6
C-H,CC(=O)c1[c]ccc(C(=O)NCN(C)C)c1 + [H],112.5
C-H,CC(=O)c1c[c]cc(C(=O)NCN(C)C)c1 + [H],113.0
C-H,CC(=O)c1cc[c]c(C(=O)NCN(C)C)c1 + [H],110.6
N-H,CC(=O)c1cccc(C(=O)[N]CN(C)C)c1 + [H],106.1
C-H,CC(=O)c1cccc(C(=O)N[CH]N(C)C)c1 + [H],91.8
C-H,[CH2]N(C)CNC(=O)c1cccc(C(C)=O)c1 + [H],91.9
C-H,CC(=O)c1[c]c(C(=O)NCN(C)C)ccc1 + [H],110.7

CC(=O)c1cccc(C(=O)NCN)c1

bond,radicals formed,enthalpy of homolysis (kcal/mol)
C-C,[CH3] + NCNC(=O)c1cccc([C]=O)c1,85.6
C-C,C[C]=O + NCNC(=O)c1c[c]ccc1,98.3
C-C,CC(=O)c1c[c]ccc1 + NCN[C]=O,101.6
C-N,CC(=O)c1cccc([C]=O)c1 + [NH]CN,97.3
C-N,CC(=O)c1cccc(C([NH])=O)c1 + [CH2]N,91.4
C-N,[CH2]NC(=O)c1cccc(C(C)=O)c1 + [NH2],82.6
C-H,[CH2]C(=O)c1cccc(C(=O)NCN)c1 + [H],96.7
C-H,CC(=O)c1[c]ccc(C(=O)NCN)c1 + [H],112.1
C-H,CC(=O)c1c[c]cc(C(=O)NCN)c1 + [H],113.0
C-H,CC(=O)c1cc[c]c(C(=O)NCN)c1 + [H],111.1
N-H,CC(=O)c1cccc(C(=O)[N]CN)c1 + [H],107.0
C-H,CC(=O)c1cccc(C(=O)N[CH]N)c1 + [H],92.9
N-H,CC(=O)c1cccc(C(=O)NC[NH])c1 + [H],102.1
C-H,CC(=O)c1[c]c(C(=O)NCN)ccc1 + [H],110.7

CC(=O)c1cccc(C(=O)NCS)c1

bond,radicals formed,enthalpy of homolysis (kcal/mol)
C-C,[CH3] + O=[C]c1cccc(C(=O)NCS)c1,85.6
C-C,C[C]=O + O=C(NCS)c1c[c]ccc1,98.2
C-C,CC(=O)c1c[c]ccc1 + O=[C]NCS,102.8
C-N,CC(=O)c1cccc([C]=O)c1 + [NH]CS,96.9
C-N,CC(=O)c1cccc(C([NH])=O)c1 + [CH2]S,89.5
C-S,[CH2]NC(=O)c1cccc(C(C)=O)c1 + [SH],68.6
C-H,[CH2]C(=O)c1cccc(C(=O)NCS)c1 + [H],96.6
C-H,CC(=O)c1[c]ccc(C(=O)NCS)c1 + [H],112.1
C-H,CC(=O)c1c[c]cc(C(=O)NCS)c1 + [H],113.1
C-H,CC(=O)c1cc[c]c(C(=O)NCS)c1 + [H],111.4
N-H,CC(=O)c1cccc(C(=O)[N]CS)c1 + [H],106.2
C-H,CC(=O)c1cccc(C(=O)N[CH]S)c1 + [H],92.1
S-H,CC(=O)c1cccc(C(=O)NC[S])c1 + [H],88.5
C-H,CC(=O)c1[c]c(C(=O)NCS)ccc1 + [H],110.9

CC(C)(C)CNC(=O)c1cccc(C#N)c1

bond,radicals formed,enthalpy of homolysis (kcal/mol)
C-C,[CH3] + C[C](C)CNC(=O)c1cccc(C#N)c1,88.3
C-C,C[C](C)C + [CH2]NC(=O)c1cccc(C#N)c1,81.6
C-N,[CH2]C(C)(C)C + N#Cc1cccc(C([NH])=O)c1,96.8
C-N,CC(C)(C)C[NH] + N#Cc1cccc([C]=O)c1,97.7
C-C,CC(C)(C)CN[C]=O + N#Cc1c[c]ccc1,101.2
C-C,CC(C)(C)CNC(=O)c1c[c]ccc1 + [C]#N,133.2
C-H,[CH2]C(C)(C)CNC(=O)c1cccc(C#N)c1 + [H],102.0
C-H,CC(C)(C)[CH]NC(=O)c1cccc(C#N)c1 + [H],94.6
N-H,CC(C)(C)C[N]C(=O)c1cccc(C#N)c1 + [H],106.1
C-H,CC(C)(C)CNC(=O)c1[c]ccc(C#N)c1 + [H],111.4
C-H,CC(C)(C)CNC(=O)c1c[c]cc(C#N)c1 + [H],113.5
C-H,CC(C)(C)CNC(=O)c1cc[c]c(C#N)c1 + [H],114.7
C-H,CC(C)(C)CNC(=O)c1[c]c(C#N)ccc1 + [H],112.3

CC(C)(C)CNC(=O)c1cccc(C(=O)O)c1

bond,radicals formed,enthalpy of homolysis (kcal/mol)
C-C,[CH3] + C[C](C)CNC(=O)c1cccc(C(=O)O)c1,88.9
C-C,C[C](C)C + [CH2]NC(=O)c1cccc(C(=O)O)c1,81.2
C-N,[CH2]C(C)(C)C + [NH]C(=O)c1cccc(C(=O)O)c1,96.8
C-N,CC(C)(C)C[NH] + O=[C]c1cccc(C(=O)O)c1,97.3
C-C,CC(C)(C)CN[C]=O + O=C(O)c1c[c]ccc1,101.6
C-C,CC(C)(C)CNC(=O)c1c[c]ccc1 + O=[C]O,107.1
C-O,CC(C)(C)CNC(=O)c1cccc([C]=O)c1 + [OH],109.9
C-H,[CH2]C(C)(C)CNC(=O)c1cccc(C(=O)O)c1 + [H],102.4
C-H,CC(C)(C)[CH]NC(=O)c1cccc(C(=O)O)c1 + [H],93.8
N-H,CC(C)(C)C[N]C(=O)c1cccc(C(=O)O)c1 + [H],106.1
C-H,CC(C)(C)CNC(=O)c1[c]ccc(C(=O)O)c1 + [H],111.4
C-H,CC(C)(C)CNC(=O)c1c[c]cc(C(=O)O)c1 + [H],113.1
C-H,CC(C)(C)CNC(=O)c1cc[c]c(C(=O)O)c1 + [H],114.1
O-H,CC(C)(C)CNC(=O)c1cccc(C([O])=O)c1 + [H],109.8
C-H,CC(C)(C)CNC(=O)c1[c]c(C(=O)O)ccc1 + [H],111.7

CC(C)(C)CNC(=O)c1cccc(Cl)c1

bond,radicals formed,enthalpy of homolysis (kcal/mol)
C-C,[CH3] + C[C](C)CNC(=O)c1cccc(Cl)c1,88.3
C-C,C[C](C)C + [CH2]NC(=O)c1cccc(Cl)c1,81.4
C-N,[CH2]C(C)(C)C + [NH]C(=O)c1cccc(Cl)c1,96.4
C-N,CC(C)(C)C[NH] + O=[C]c1cccc(Cl)c1,96.9
C-C,CC(C)(C)CN[C]=O + Clc1c[c]ccc1,100.9
C-Cl,CC(C)(C)CNC(=O)c1c[c]ccc1 + [Cl],96.7
C-H,[CH2]C(C)(C)CNC(=O)c1cccc(Cl)c1 + [H],102.7
C-H,CC(C)(C)[CH]NC(=O)c1cccc(Cl)c1 + [H],94.1
N-H,CC(C)(C)C[N]C(=O)c1cccc(Cl)c1 + [H],105.8
C-H,CC(C)(C)CNC(=O)c1[c]ccc(Cl)c1 + [H],111.4
C-H,CC(C)(C)CNC(=O)c1c[c]cc(Cl)c1 + [H],112.9
C-H,CC(C)(C)CNC(=O)c1cc[c]c(Cl)c1 + [H],114.6
C-H,CC(C)(C)CNC(=O)c1[c]c(Cl)ccc1 + [H],112.3

CC(C)(C)CNC(=O)c1cccc(N)c1

bond,radicals formed,enthalpy of homolysis (kcal/mol)
C-C,[CH3] + C[C](C)CNC(=O)c1cccc(N)c1,88.2
C-C,C[C](C)C + [CH2]NC(=O)c1cccc(N)c1,81.1
C-N,[CH2]C(C)(C)C + [NH]C(=O)c1cccc(N)c1,96.1
C-N,CC(C)(C)C[NH] + Nc1cccc([C]=O)c1,96.4
C-C,CC(C)(C)CN[C]=O + Nc1c[c]ccc1,101.5
C-N,CC(C)(C)CNC(=O)c1c[c]ccc1 + [NH2],104.8
C-H,[CH2]C(C)(C)CNC(=O)c1cccc(N)c1 + [H],102.1
C-H,CC(C)(C)[CH]NC(=O)c1cccc(N)c1 + [H],94.0
N-H,CC(C)(C)C[N]C(=O)c1cccc(N)c1 + [H],105.8
C-H,CC(C)(C)CNC(=O)c1[c]ccc(N)c1 + [H],111.7
C-H,CC(C)(C)CNC(=O)c1c[c]cc(N)c1 + [H],112.6
C-H,CC(C)(C)CNC(=O)c1cc[c]c(N)c1 + [H],113.4
N-H,CC(C)(C)CNC(=O)c1cccc([NH])c1 + [H],91.4
C-H,CC(C)(C)CNC(=O)c1[c]c(N)ccc1 + [H],112.0